# Deprotonation enthalpies (computed, gas phase, 298.15 K, ±2 kJ/mol)

## N#CCC(=C=O)Cc1cccs1

| ion formed | atom | deprotonation enthalpy (kJ/mol) |
| --- | --- | --- |
| N#C[CH-]C(=C=O)Cc1cccs1 | C | 1494.9 |

## C#CCC(=O)NCO

| ion formed | atom | deprotonation enthalpy (kJ/mol) |
| --- | --- | --- |
| C#C[CH-]C(=O)NCO | C | 1462.4 |
| C#CCC(=O)[N-]CO | N | 1466.7 |
| C#CCC(=O)NC[O-] | O | 1510.4 |
| [C-]#CCC(=O)NCO | C | 1524.9 |